**Bond strengths, calculated (gas phase, 298.15 K, some bonds left out, machine-learned potential, ±2 kJ/mol)**

CC(C)c1ccc(C(N)=O)o1:

| bond | radicals formed | bond dissociation enthalpy (kJ/mol) |
| --- | --- | --- |
| C-C | [CH3] + C[CH]c1ccc(C(N)=O)o1 | 305.1 |
| C-C | C[CH]C + NC(=O)c1cc[c]o1 | 463.4 |
| C-C | CC(C)c1cc[c]o1 + N[C]=O | 460.1 |
| C-N | CC(C)c1ccc([C]=O)o1 + [NH2] | 417.2 |
| C-H | [CH2]C(C)c1ccc(C(N)=O)o1 + [H] | 428.4 |
| C-H | C[C](C)c1ccc(C(N)=O)o1 + [H] | 341.6 |
| C-H | CC(C)c1[c]cc(C(N)=O)o1 + [H] | 502.2 |
| C-H | CC(C)c1c[c]c(C(N)=O)o1 + [H] | 505.4 |
| N-H | CC(C)c1ccc(C([NH])=O)o1 + [H] | 470.5 |

NC1CN(Cl)CCO1:

| bond | radicals formed | bond dissociation enthalpy (kJ/mol) |
| --- | --- | --- |
| C-N | [NH2] + ClN1C[CH]OCC1 | 380.6 |
| Cl-N | NC1C[N]CCO1 + [Cl] | 244.4 |
| N-H | [NH]C1CN(Cl)CCO1 + [H] | 431.9 |
| C-H | N[C]1CN(Cl)CCO1 + [H] | 402.9 |
| C-H | NC1CN(Cl)C[CH]O1 + [H] | 406.3 |